## Heats of reaction (calculated, gas phase, 298.15 K, from a machine-learned potential, ±3 kJ/mol)

reaction                                                                                                            reaction enthalpy (kJ/mol)  ΔG (kJ/mol)  log10 K
CC(=O)NCNC(=O)CON=O + ClCl (chlorine) -> O=NOCC(=O)NCNC(=O)CCl + Cl (hydrogen chloride)                             -109.2                      -103.8       18.2
CC(=O)NCNC(=O)CON=O + O (water) -> CC(=O)O (acetic acid) + NCNC(=O)CON=O                                            23.9                        17.1         -3.0
CC(=O)NCNC(=O)CON=O + C (methane) -> CC (ethane) + O=CNCNC(=O)CON=O                                                 38.9                        37.3         -6.5
COC(=O)c1cccc(NC(=O)CO)c1 + C (methane) -> COC=O (methyl formate) + Cc1cccc(NC(=O)CO)c1                             41.2                        30.3         -5.3
COC(=O)c1cccc(NC(=O)CO)c1 + ClCl (chlorine) -> O=C(CO)Nc1cccc(C(=O)OCCl)c1 + Cl (hydrogen chloride)                 -114.0                      -108.9       19.1
COC(=O)c1cccc(NC(=O)CO)c1 + ClCl (chlorine) -> COC(=O)c1ccc(Cl)c(NC(=O)CO)c1 + Cl (hydrogen chloride)               -122.6                      -118.6       20.8
COC(=O)c1cccc(NC(=O)CO)c1 -> COC(=O)c1cccc(NC(=O)C=O)c1 + [H][H] (hydrogen)                                         85.1                        52.1         -9.1
CC(=O)Oc1ccc2nc(C#N)[nH]c2c1 + O (water) -> CC(=O)Oc1ccc2nc(C(N)=O)[nH]c2c1                                         -117.3                      -69.5        12.2
CC(=O)Oc1ccc2nc(C#N)[nH]c2c1 + ClCl (chlorine) -> CC(=O)Oc1cc2[nH]c(C#N)nc2cc1Cl + Cl (hydrogen chloride)           -113.7                      -110.8       19.4
CC(=O)Oc1ccc2nc(C#N)[nH]c2c1 + C (methane) -> CC (ethane) + N#Cc1nc2ccc(OC=O)cc2[nH]1                               43.6                        42.5         -7.4
CC(=O)Oc1ccc2nc(C#N)[nH]c2c1 + O[N+](=O)[O-] (nitric acid) -> CC(=O)Oc1ccc2nc(C#N)[nH]c2c1[N+](=O)[O-] + O (water)  -116.5                      -106.5       18.7
CC(=O)CC(=O)CC=O + C (methane) -> CC(=O)CC=O + CCC=O (propanal)                                                     38.7                        28.3         -5.0
CC(=O)CC(=O)CC=O + C (methane) -> CC(=O)CC=O + CC(C)=O (acetone)                                                    10.0                        -2.1         0.4
CC(=O)CC(=O)CC=O + O (water) -> CC(=O)CC(O)(O)CC=O                                                                  -39.7                       13.3         -2.3
CC(=O)CC(=O)CC=O + ClCl (chlorine) -> O=CCC(=O)CC(=O)CCl + Cl (hydrogen chloride)                                   -103.1                      -99.4        17.4